## Calculated enthalpies of isomers (isolated molecules, 298.15 K, ±1.7 kJ/mol)

### C7H6O5

isomer: ΔH relative to the lowest isomer listed (kJ/mol)
O=C(O)C(C(=O)O)c1ccco1: 0.0
O=C(O)CC(=O)Oc1ccco1: 45.5
C#CCC(=O)OC(=O)CC(=O)O: 113.8
C=C/C=C(\C(=O)O)C(=O)C(=O)O: 54.6

### C13H13N3O2

C#Cc1ccc(O[C@@H]2CC[C@@H](C)c3nonc32)[nH]1: 0.0
C#Cc1ccc(O[C@@H]2CC[C@H](C)c3nonc32)[nH]1: 0.3

### C13H17N5O2S2

N#Cc1nnncc1NS(=O)(=O)[C@@H]1SCC[C@@H]2CCCC[C@H]21: 8.8
N#Cc1nnncc1NS(=O)(=O)[C@@H]1SCC[C@H]2CCCC[C@H]21: 0.2
N#Cc1nnncc1NS(=O)(=O)[C@@H]1SCC[C@H]2CCCC[C@@H]21: 0.0
N#Cc1nnncc1NS(=O)(=O)[C@@H]1SCC[C@@H]2CCCC[C@@H]21: 14.1

### C8H14O3

O=C[C@@H]1CC[C@H](O)C[C@H]1CO: 84.2
COC(=O)[C@@H]1CCC[C@H]1CO: 47.3
CC(=O)O[C@@H]1CCC[C@@H](O)C1: 0.0